Calculated isomers (isolated molecules, 298.15 K)

C13H23F2NSi (±0.3 kcal/mol):

isomer                                                   relative enthalpy (kcal/mol)
C[Si](C)(C)[C@@H]1CC[C@@H](/C=C/[C@H]2N[C@@H]2C(F)F)C1   0.0
C[Si](C)(C)[C@@H]1CC[C@H](/C=C/[C@@H]2N[C@@H]2C(F)F)C1   0.7
C[Si](C)(C)[C@@H]1CC[C@@H](/C=C/[C@H]2N[C@H]2C(F)F)C1    1.7
C[Si](C)(C)[C@@H]1CC[C@@H](/C=C\[C@@H]2N[C@@H]2C(F)F)C1  1.7

C17H15N3O2 (±0.9 kcal/mol):

isomer                                     relative enthalpy (kcal/mol)
O=C(Nc1cnc2ccccc2n1)[C@@H](CO)c1ccccc1     0.0
CN(c1cocn1)c1cnccc1CC(=O)c1ccccc1          34.5
C#C/C=C\c1cc(C)c2cc(C(=O)CN)ncc2c1C(N)=O   45.6
O[C@@H](O[C@H](c1ccccc1)c1cnnnc1)c1ccccc1  65.6
C#Cc1cc(C(=O)OC)cc(/C=C(/C)c2nnccc2C)n1    79.9

C14H15N3O3 (±0.3 kcal/mol):

isomer                                      relative enthalpy (kcal/mol)
CC(=O)[C@@]1(C#N)NCOC[C@@H]1CC(=O)c1ccncc1  0.0
CC(=O)[C@@]1(C#N)NCOC[C@H]1CC(=O)c1ccncc1   1.1

C12H11NO2 (±0.2 kcal/mol):

isomer                        relative enthalpy (kcal/mol)
CC(=O)C/C(O)=C/c1ccc(C#N)cc1  0.0
CC(=O)C/C(O)=C\c1ccc(C#N)cc1  2.8

C8H10N2S (±0.5 kcal/mol):

isomer                      relative enthalpy (kcal/mol)
NC(=S)Cc1ccc(N)cc1          0.0
N=C(CS)c1ccc(N)cc1          10.3
N#CCC[C@@H](N)c1cccs1       16.1
c1nsc2c1C[C@@H]1CCN[C@H]21  20.6
Sc1nccc(C2CCC2)n1           25.1
NCCC(=S)c1ccncc1            25.4
c1nncc2c1CCCCS2             31.4
c1cc2c(nn1)SCCCC2           32.5

C9H17N3O (±0.2 kcal/mol):

isomer                                   relative enthalpy (kcal/mol)
C1C[C@@H]2[C@@H]3NCN[C@@H]3CO[C@H]2CN1   0.0
C1C[C@@H]2[C@@H]3NCN[C@@H]3CO[C@@H]2CN1  3.5
C1C[C@@H]2[C@@H]3NCN[C@H]3CO[C@@H]2CN1   4.5
C1C[C@@H]2[C@H]3NCN[C@@H]3CO[C@@H]2CN1   8.6

C15H18N4OS (±0.3 kcal/mol):

isomer                                               relative enthalpy (kcal/mol)
O[C@@H](c1nccc2ccnnc12)[C@@H]1CC[C@@H]2SCC[C@@H]2N1  0.0
O[C@@H](c1nccc2ccnnc12)[C@H]1CC[C@@H]2SCC[C@H]2N1    1.9
O[C@@H](c1nccc2ccnnc12)[C@@H]1CC[C@H]2SCC[C@H]2N1    3.0
O[C@@H](c1nccc2ccnnc12)[C@@H]1CC[C@@H]2SCC[C@H]2N1   3.8

C11H18F3O2P (±0.3 kcal/mol):

isomer                                           relative enthalpy (kcal/mol)
CCC(=O)[C@@H]1C[C@H](C(F)(F)F)C[C@H](P(C)C)O1    0.0
CCC(=O)[C@@H]1C[C@@H](C(F)(F)F)C[C@@H](P(C)C)O1  0.9
CCC(=O)[C@@H]1C[C@H](C(F)(F)F)C[C@@H](P(C)C)O1   2.0
CCC(=O)[C@@H]1C[C@@H](C(F)(F)F)C[C@H](P(C)C)O1   2.1